Reaction energies, computed (gas phase, 298.15 K, ±0.7 kcal/mol):

reaction: reaction enthalpy (kcal/mol)
N#CCC(=O)CC(O)Cl + C (methane) → CC(=O)CC#N + CC(O)Cl: 2.1
N#CCC(=O)CC(O)Cl + [H][H] (hydrogen) → N#CCC(O)CC(O)Cl: -17.2
N#CCC(=O)CC(O)Cl + ClCl (chlorine) → N#CCC(=O)C(Cl)C(O)Cl + Cl (hydrogen chloride): -23.7
N#CCC(=O)CC(O)Cl + CN (methylamine) → CN=C(CC#N)CC(O)Cl + O (water): -1.5
N#CCC(O)CC(=O)CC(F)F + CN (methylamine) → CN=C(CC(F)F)CC(O)CC#N + O (water): -2.0
N#CCC(O)CC(=O)CC(F)F + NO (hydroxylamine) → N#CCC(O)CC(CC(F)F)=NO + O (water): -9.1
N#CCC(O)CC(=O)CC(F)F + [H][H] (hydrogen) → N#CCC(O)CC(O)CC(F)F: -15.2
N#CCC(O)CC(=O)CC(F)F → N#CC=CCC(=O)CC(F)F + O (water): 12.7
N#CCCC(=O)CC(O)C1CC1 + O (water) → N#CCCC(O)(O)CC(O)C1CC1: -5.2
N#CCCC(=O)CC(O)C1CC1 + O (water) → NC(=O)CCC(=O)CC(O)C1CC1: -18.1
N#CCCC(=O)CC(O)C1CC1 + C (methane) → CC(=O)CC(O)C1CC1 + CCC#N: 2.0
N#CCCC(=O)CC(O)C1CC1 + C#N (hydrogen cyanide) → N#CCCC(O)(C#N)CC(O)C1CC1: -10.2
N#CCCC(=O)CC(O)[SiH3] + C (methane) → C#N (hydrogen cyanide) + CCCC(=O)CC(O)[SiH3]: 10.0
N#CCCC(=O)CC(O)[SiH3] → N#CCCC(=O)C=C[SiH3] + O (water): 5.3
N#CCCC(=O)CC(O)[SiH3] + O (water) → NC(=O)CCC(=O)CC(O)[SiH3]: -21.6
N#CCCC(=O)CC(O)[SiH3] + CO (methanol) → COC(O)(CCC#N)CC(O)[SiH3]: -7.2